**Effects of one substituent, computed (isolated molecules, 298.15 K, ±3 kJ/mol)**

Bond dissociation enthalpy

| substituent | molecule | product | bond dissociation enthalpy (kJ/mol) |
| --- | --- | --- | --- |
| ethyl | C=Cc1cccc(NCCC)c1 | C=Cc1c[c]cc(NCCC)c1 + [H] | 469 |
| aminomethyl | C=Cc1cccc(NCCN)c1 | C=Cc1c[c]cc(NCCN)c1 + [H] | 470 |
| H | C=Cc1cccc(NC)c1 | C=Cc1c[c]cc(NC)c1 + [H] | 470 |
| methyl | C=Cc1cccc(NCC)c1 | C=Cc1c[c]cc(NCC)c1 + [H] | 470 |
| benzyl | C=Cc1cccc(NCCc2ccccc2)c1 | C=Cc1c[c]cc(NCCc2ccccc2)c1 + [H] | 470 |
| dimethylamino | C=Cc1cccc(NCN(C)C)c1 | C=Cc1c[c]cc(NCN(C)C)c1 + [H] | 470 |
| tert-butyl | C=Cc1cccc(NCC(C)(C)C)c1 | C=Cc1c[c]cc(NCC(C)(C)C)c1 + [H] | 470 |
| ethynyl | C#CCNc1cccc(C=C)c1 | C#CCNc1c[c]cc(C=C)c1 + [H] | 471 |
| acetoxy | C=Cc1cccc(NCOC(C)=O)c1 | C=Cc1c[c]cc(NCOC(C)=O)c1 + [H] | 471 |
| acetamido | C=Cc1cccc(NCNC(C)=O)c1 | C=Cc1c[c]cc(NCNC(C)=O)c1 + [H] | 471 |
| trifluoromethyl | C=Cc1cccc(NCC(F)(F)F)c1 | C=Cc1c[c]cc(NCC(F)(F)F)c1 + [H] | 471 |
| mercapto | C=Cc1cccc(NCS)c1 | C=Cc1c[c]cc(NCS)c1 + [H] | 471 |

| substituent | molecule | product | bond dissociation enthalpy (kJ/mol) |
| --- | --- | --- | --- |
| ethyl | CCc1cccnc1OOC | CCc1c[c]cnc1OOC + [H] | 478 |
| methyl | COOc1ncccc1C | COOc1nc[c]cc1C + [H] | 479 |
| phenyl | COOc1ncccc1-c1ccccc1 | COOc1nc[c]cc1-c1ccccc1 + [H] | 479 |
| H | COOc1ccccn1 | COOc1cc[c]cn1 + [H] | 480 |
| carbamoyl | COOc1ncccc1C(N)=O | COOc1nc[c]cc1C(N)=O + [H] | 480 |
| formyl | COOc1ncccc1C=O | COOc1nc[c]cc1C=O + [H] | 480 |
| methoxycarbonyl | COOc1ncccc1C(=O)OC | COOc1nc[c]cc1C(=O)OC + [H] | 481 |
| nitro | COOc1ncccc1[N+](=O)[O-] | COOc1nc[c]cc1[N+](=O)[O-] + [H] | 483 |

Loss of hydrogen from the alcohol

| substituent | molecule | product | reaction enthalpy (kJ/mol) |
| --- | --- | --- | --- |
| 2-furyl | N#CCC(=O)CC(O)c1ccco1 | N#CCC(=O)CC(=O)c1ccco1 + [H][H] | 55 |
| chloro | N#CCC(=O)CC(O)Cl | N#CCC(=O)CC(=O)Cl + [H][H] | 61 |
| ethynyl | C#CC(O)CC(=O)CC#N | C#CC(=O)CC(=O)CC#N + [H][H] | 73 |
| cyanomethyl | N#CCC(=O)CC(O)CC#N | N#CCC(=O)CC(=O)CC#N + [H][H] | 79 |
| H | N#CCC(=O)CCO | N#CCC(=O)CC=O + [H][H] | 83 |
| carbamoyl | N#CCC(=O)CC(O)C(N)=O | N#CCC(=O)CC(=O)C(N)=O + [H][H] | 84 |